# Bonds broken and formed (calculated, gas phase, 298.15 K, bond dissociation enthalpies in kJ/mol, ±2 kJ/mol)

CCC=NCNC(C)=O + hydrogen fluoride (F) -> CC(=O)NCF + CCC=N; broken C-N in CCC=NCNC(C)=O 295, F-H in hydrogen fluoride (F) 570; formed C-F in CC(=O)NCF 457, N-H in CCC=N 373; ΔH 865 - 830 = 35 kJ/mol

C=CC(CC)OC(C)=N + hydrogen chloride (Cl) -> C=CC(CCCl)OC(C)=N + hydrogen ([H][H]); broken C-H in C=CC(CC)OC(C)=N 425, Cl-H in hydrogen chloride (Cl) 431; formed C-Cl in C=CC(CCCl)OC(C)=N 356, H-H in hydrogen ([H][H]) 435; ΔH 856 - 791 = 65 kJ/mol

CC(=O)OCC(N)CF + hydrogen bromide (Br) -> NC(CF)CBr + acetic acid (CC(=O)O); broken C-O in CC(=O)OCC(N)CF 372, Br-H in hydrogen bromide (Br) 365; formed C-Br in NC(CF)CBr 298, O-H in acetic acid (CC(=O)O) 457; ΔH 737 - 755 = -18 kJ/mol